Isomers (computed, isolated molecules, 298.15 K):

C8H14S (±0.018 eV)

isomer,relative enthalpy (eV)
C1CC[C@@H]2CC[C@@H]2SC1,0.922
C1CS[C@@H]2CCC[C@H]2C1,0.008
C1C[C@@H]2CCSC[C@H]2C1,0.000

C17H21F3N2OS (±0.04 eV)

isomer,relative enthalpy (eV)
OC[C@@H](/C(=N/c1ccccc1)[C@H]1CCS[C@H]2CCN[C@@H]21)C(F)(F)F,1.073
O=C(N[C@@H]1CC[C@H]2CN(C(F)(F)F)CS[C@@H]2CC1)c1ccccc1,0.000

C15H18O2 (±0.012 eV)

isomer,relative enthalpy (eV)
C=C[C@@H](O/C=C\C(=C)C)c1ccc(OC)cc1,0.067
C=C[C@@H](O/C=C/C(=C)C)c1ccc(OC)cc1,0.000

C10H12N2O2 (±0.01 eV)

isomer,relative enthalpy (eV)
O=[N+]([O-])C/C=N\CCc1ccccc1,0.129
O=[N+]([O-])C/C=N/CCc1ccccc1,0.000

C8H8O3 (±0.009 eV)

isomer,relative enthalpy (eV)
COc1ccc(/C=[O+]/[O-])cc1,0.082
COc1ccc(/C=[O+]\[O-])cc1,0.000

C11H18F2OS (±0.011 eV)

isomer,relative enthalpy (eV)
FC(F)C[C@@H]1CCO[C@H]2CCSC[C@H]2C1,0.099
FC(F)C[C@@H]1CCO[C@@H]2CCSC[C@H]2C1,0.023
FC(F)C[C@@H]1CCO[C@@H]2CCSC[C@@H]2C1,0.017
FC(F)C[C@@H]1CCO[C@H]2CCSC[C@@H]2C1,0.000

C5H5NO5 (±0.02 eV)

isomer,relative enthalpy (eV)
C#CCCC(=O)OO[N+](=O)[O-],8.984
CC#CCC(=O)OO[N+](=O)[O-],8.930
C#CCOC(=O)CO[N+](=O)[O-],7.036
C#CCOC(=O)OC[N+](=O)[O-],5.761
O=CC(=O)/C=C/[C@@H](O)[N+](=O)[O-],5.199
O=CCOC(=O)/C=C/[N+](=O)[O-],4.894
O=CCC(=O)C(=O)C[N+](=O)[O-],4.844
O=C[C@@H]1C[C@H]([N+](=O)[O-])C(=O)O1,4.252
N#CCOC(=O)CC(=O)OO,3.831
N#CCOC(=O)OCC(=O)O,1.130
O=C(O)[C@@H]1C(=O)N[C@H]1C(=O)O,0.559
O=C(O)[C@@H]1C(=O)NC(=O)[C@H]1O,0.000

C7H5ClN4OS2 (±0.03 eV)

isomer,relative enthalpy (eV)
CSc1c(Sc2ncno2)cnnc1Cl,1.952
NC(=O)c1sc(Cl)cc1Cc1nnns1,0.000